**Computed geometry and vibrations of CN(/C=C/CCO)Cc1cccs1, C10H15NOS (isolated molecules, Å, at the energy minimum)**

Harmonic vibrations (cm^-1): 23, 51, 55, 86, 112, 153, 170, 211, 261, 273, 293, 333, 367, 419, 438, 463, 489, 524, 570, 583, 637, 707, 725, 760, 808, 847, 869, 872, 881, 921, 924, 957, 974, 1012, 1064, 1086, 1090, 1096, 1128, 1149, 1156, 1198, 1220, 1226, 1260, 1285, 1321, 1348, 1368, 1380, 1385, 1390, 1409, 1427, 1458, 1471, 1481, 1482, 1494, 1517, 1520, 1569, 1708, 2984, 3001, 3031, 3053, 3083, 3085, 3101, 3105, 3129, 3146, 3169, 3202, 3225, 3255, 3767
Zero-point energy: 148.4 kcal/mol
Entropy at 298.15 K (vibrations below 60 cm^-1 counted as 60): 486.7 J/(mol K)
Rotational constants (GHz): 0.992, 0.492, 0.374

28
C10H15NOS
H -2.284 -0.480 0.583
O 0.694 -1.805 1.843
H 2.234 0.356 0.356
H -1.585 0.041 -1.675
H 2.573 -1.661 -3.471
N -0.925 1.660 -0.464
C -1.851 1.071 -1.407
H 0.159 2.727 -1.876
C -1.306 -0.615 2.568
C 2.656 -0.926 -1.398
C -1.540 -0.013 1.217
H -1.194 -2.659 1.885
C -0.812 1.018 0.763
S 1.181 0.302 -3.077
H -2.850 1.069 -0.975
H 3.340 -1.634 -0.956
H 0.557 -1.327 1.017
H -0.053 1.451 1.406
H -0.397 -2.374 3.436
C -0.578 -1.951 2.450
H 0.893 2.636 -0.280
C 2.055 0.150 -0.689
C 1.222 0.910 -1.469
C 2.271 -0.964 -2.708
H -1.866 1.674 -2.312
H -0.700 0.058 3.177
C 0.358 2.061 -1.037
H -2.251 -0.776 3.094